## Heats of reaction, calculated (isolated molecules, 298.15 K, from a machine-learned potential, ±0.03 eV)

| reaction | type | heat of reaction (eV) |
| --- | --- | --- |
| C[Si](C)(C)C(Cl)Cc1ccc(N)cc1 ⇌ C[Si](C)(C)C=Cc1ccc(N)cc1 + Cl (hydrogen chloride) | loss of hydrogen chloride | 0.476 |
| C[Si](C)(C)C(Cl)Cc1ccc(N)cc1 + O[N+](=O)[O-] (nitric acid) ⇌ C[Si](C)(C)C(Cl)Cc1ccc(N)c([N+](=O)[O-])c1 + O (water) | nitration of the aromatic ring with nitric acid | -1.406 |
| C[Si](C)(C)C(Cl)Cc1ccc(N)cc1 + O (water) ⇌ C[Si](C)(C)C(O)Cc1ccc(N)cc1 + Cl (hydrogen chloride) | exchange of chlorine for hydroxyl | 0.345 |
| C[Si](C)(C)C(Cl)Cc1ccc(N)cc1 + C (methane) ⇌ CCc1ccc(N)cc1 + C[Si](C)(C)CCl | exchange of groups with methane | 0.232 |
| C[Si](C)(C)C(Cl)Cc1ccc(N)cc1 + O[N+](=O)[O-] (nitric acid) ⇌ C[Si](C)(C)C(Cl)Cc1ccc(N)cc1[N+](=O)[O-] + O (water) | nitration of the aromatic ring with nitric acid | -1.284 |
| C[Si](C)(C)C(Cl)Cc1ccc(N)cc1 + ClCl (chlorine) ⇌ C[Si](C)(C)C(Cl)(Cl)Cc1ccc(N)cc1 + Cl (hydrogen chloride) | chlorination of a saturated carbon | -1.249 |
| C[Si](C)(C)C(Cl)Cc1ccc(N)cc1 + ClCl (chlorine) ⇌ C[Si](C)(C)C(Cl)Cc1ccc(N)c(Cl)c1 + Cl (hydrogen chloride) | chlorination of the aromatic ring | -1.327 |
| C[Si](C)(C)C(Cl)Cc1ccc(N)cc1 + C (methane) ⇌ CC(Cl)[Si](C)(C)C + Cc1ccc(N)cc1 | exchange of groups with methane | 0.167 |
| CC(C)C=CC#N + O (water) ⇌ CC(C)C(O)CC#N | addition of water to the C=C bond | -0.411 |
| CC(C)C=CC#N + Br (hydrogen bromide) ⇌ CC(C)CC(Br)C#N | addition of hydrogen bromide to the C=C bond | -0.445 |
| CC(C)C=CC#N + C (methane) ⇌ CC=CC#N + CCC (propane) | exchange of groups with methane | 0.170 |
| CC(C)C=CC#N + ClCl (chlorine) ⇌ CC(C=CC#N)CCl + Cl (hydrogen chloride) | chlorination of a saturated carbon | -1.210 |
| CC(C)C=CC#N + C=CC=C (1,3-butadiene) ⇌ CC(C)C1CC=CCC1C#N | Diels-Alder reaction with 1,3-butadiene | -1.617 |
| CC(C)C=CC#N + Cl (hydrogen chloride) ⇌ CC(C)CC(Cl)C#N | addition of hydrogen chloride to the C=C bond | -0.335 |
| CC(C)C=CC#N + Br (hydrogen bromide) ⇌ CC(C)C(Br)CC#N | addition of hydrogen bromide to the C=C bond | -0.655 |
| CC(C)C=CC#N + Cl (hydrogen chloride) ⇌ CC(C)C(Cl)CC#N | addition of hydrogen chloride to the C=C bond | -0.577 |